**Reaction energies (computed, gas phase, 298.15 K, from a machine-learned potential, ±0.9 kcal/mol)**

reaction,type,reaction enthalpy (kcal/mol),Gibbs energy of reaction (kcal/mol),log10 K
C#CC12CCCC1(C(=O)O)c1ocnc1C2 + chlorine (ClCl) -> C#CC12CCCC1(C(=O)O)c1oc(Cl)nc1C2 + hydrogen chloride (Cl),chlorination of the aromatic ring,-26.0,-25.4,18.6
C#CC12CCCC1(C(=O)O)c1ocnc1C2 + chlorine (ClCl) -> C#CC12Cc3ncoc3C1(C(=O)O)CCC2Cl + hydrogen chloride (Cl),chlorination of a saturated carbon,-29.1,-28.4,20.8
C#CC12CCCC1(C(=O)O)c1ocnc1C2 + nitric acid (O[N+](=O)[O-]) -> C#CC12CCCC1(C(=O)O)c1oc([N+](=O)[O-])nc1C2 + water (O),nitration of the aromatic ring with nitric acid,-19.8,-18.4,13.5
C#CC12CCCC1(C(=O)O)c1ocnc1C2 -> C#CC12CCCC1c1ocnc1C2 + carbon dioxide (O=C=O),loss of carbon dioxide,-7.0,-18.0,13.2
C#CC12CCCC1(C(=O)O)c1ocnc1C2 + methane (C) -> C#CC12CCCC1(C)c1ocnc1C2 + formic acid (O=CO),exchange of groups with methane,6.8,4.8,-3.5
C#CC12CCCC1(C(=O)O)c1ocnc1C2 + methane (C) -> acetylene (C#C) + CC12CCCC1(C(=O)O)c1ocnc1C2,exchange of groups with methane,5.3,5.5,-4.1
C#CC12CCCC1(C(=O)O)c1ocnc1C2 + hydrogen ([H][H]) -> C=CC12CCCC1(C(=O)O)c1ocnc1C2,hydrogenation of the C#C bond to C=C,-40.2,-31.1,22.8
C#CC12CCCC1(C(=O)O)c1ocnc1C2 + methylamine (CN) -> C#CC12CCCC1(C(=O)NC)c1ocnc1C2 + water (O),condensation of the acid with methylamine,-8.5,-7.9,5.8
CSc1cc(C(F)(F)F)nc(S(C)(=O)=O)n1 + hydrogen peroxide (OO) -> CS(=O)c1cc(C(F)(F)F)nc(S(C)(=O)=O)n1 + water (O),oxidation of the sulfur atom with hydrogen peroxide,-43.9,-42.5,31.1
CSc1cc(C(F)(F)F)nc(S(C)(=O)=O)n1 + nitric acid (O[N+](=O)[O-]) -> CSc1nc(S(C)(=O)=O)nc(C(F)(F)F)c1[N+](=O)[O-] + water (O),nitration of the aromatic ring with nitric acid,-15.4,-13.6,10.0
CSc1cc(C(F)(F)F)nc(S(C)(=O)=O)n1 + methane (C) -> CSc1cc(C)nc(S(C)(=O)=O)n1 + fluoroform (FC(F)F),exchange of groups with methane,-1.1,-3.3,2.4
CSc1cc(C(F)(F)F)nc(S(C)(=O)=O)n1 + chlorine (ClCl) -> CS(=O)(=O)c1nc(SCCl)cc(C(F)(F)F)n1 + hydrogen chloride (Cl),chlorination of a saturated carbon,-23.8,-22.7,16.6
CSc1cc(C(F)(F)F)nc(S(C)(=O)=O)n1 + chlorine (ClCl) -> CSc1nc(S(C)(=O)=O)nc(C(F)(F)F)c1Cl + hydrogen chloride (Cl),chlorination of the aromatic ring,-23.7,-22.8,16.7
CSc1cc(C(F)(F)F)nc(S(C)(=O)=O)n1 + chlorine (ClCl) -> CSc1cc(C(F)(F)F)nc(S(=O)(=O)CCl)n1 + hydrogen chloride (Cl),chlorination of a saturated carbon,-22.0,-21.1,15.5
FCC1C=C(OC(F)(F)F)C1 + chlorine (ClCl) -> FCC1(Cl)C=C(OC(F)(F)F)C1 + hydrogen chloride (Cl),chlorination of a saturated carbon,-30.5,-29.5,21.6
FCC1C=C(OC(F)(F)F)C1 + water (O) -> OC1C(CF)CC1OC(F)(F)F,addition of water to the C=C bond,-15.9,-4.4,3.2
FCC1C=C(OC(F)(F)F)C1 + hydrogen chloride (Cl) -> FCC1CC(Cl)(OC(F)(F)F)C1,addition of hydrogen chloride to the C=C bond,-17.8,-6.2,4.6
FCC1C=C(OC(F)(F)F)C1 + water (O) -> OC1(OC(F)(F)F)CC(CF)C1,addition of water to the C=C bond,-20.7,-8.6,6.3
FCC1C=C(OC(F)(F)F)C1 + hydrogen bromide (Br) -> FCC1CC(Br)(OC(F)(F)F)C1,addition of hydrogen bromide to the C=C bond,-18.6,-7.0,5.1
FCC1C=C(OC(F)(F)F)C1 + bromine (BrBr) -> FCC1CC(Br)(OC(F)(F)F)C1Br,addition of bromine to the C=C bond,-28.5,-16.2,11.8
FCC1C=C(OC(F)(F)F)C1 + methane (C) -> CC1C=C(OC(F)(F)F)C1 + fluoromethane (CF),exchange of groups with methane,5.6,4.4,-3.2
FCC1C=C(OC(F)(F)F)C1 + hydrogen ([H][H]) -> FCC1CC(OC(F)(F)F)C1,hydrogenation of the C=C bond,-33.1,-24.0,17.6
Nc1[nH]ncc1NO + nitric acid (O[N+](=O)[O-]) -> Nc1[nH]nc([N+](=O)[O-])c1NO + water (O),nitration of the aromatic ring with nitric acid,-26.9,-25.1,18.4
Nc1[nH]ncc1NO + chlorine (ClCl) -> Nc1[nH]nc(Cl)c1NO + hydrogen chloride (Cl),chlorination of the aromatic ring,-28.1,-27.4,20.1